Calculated reaction enthalpies from bond strengths (isolated molecules, 298.15 K, bond dissociation enthalpies in kJ/mol, ±3 kJ/mol):

CCCC(O)CCc1ccccc1 + CCl (chloromethane) -> C (methane) + CC(Cl)CC(O)CCc1ccccc1
Broken: H-C in CCCC(O)CCc1ccccc1 409.2, C-Cl in CCl (chloromethane) 349.7
Formed: H-C in C (methane) 438.0, C-Cl in CC(Cl)CC(O)CCc1ccccc1 352.3
ΔH = 758.9 - 790.3 = -31.4 kJ/mol

CC(=O)Nc1cc2c(Cl)noc2c(C(=CC#N)S(N)(=O)=O)c1C=O + CCl (chloromethane) -> C (methane) + N#CC=C(c1c(C=O)c(NC(=O)CCl)cc2c(Cl)noc12)S(N)(=O)=O
Broken: H-C in CC(=O)Nc1cc2c(Cl)noc2c(C(=CC#N)S(N)(=O)=O)c1C=O 410.5, C-Cl in CCl (chloromethane) 349.7
Formed: H-C in C (methane) 438.0, C-Cl in N#CC=C(c1c(C=O)c(NC(=O)CCl)cc2c(Cl)noc12)S(N)(=O)=O 324.6
ΔH = 760.2 - 762.6 = -2.4 kJ/mol

NC(=O)CN=CCC=O + [H][H] (hydrogen) -> O=CCC=NCC=O + N (ammonia)
Broken: C-N in NC(=O)CN=CCC=O 425.8, H-H in [H][H] (hydrogen) 435.4
Formed: C-H in O=CCC=NCC=O 375.9, N-H in N (ammonia) 448.6
ΔH = 861.2 - 824.5 = 36.7 kJ/mol